# Computed vibrations (isolated molecules, harmonic)

## CP(C)[C@H]1C[C@H](C=O)[C@H](C(F)(F)F)[C@]1(C)CC(N)=O, C12H19F3NO2P

Frequencies (harmonic, cm-1): 41, 48, 48, 64, 72, 91, 98, 106, 144, 166, 187, 209, 213, 214, 231, 249, 268, 278, 288, 301, 308, 310, 337, 362, 383, 385, 471, 483, 531, 548, 565, 612, 616, 649, 678, 691, 719, 722, 723, 731, 804, 837, 841, 871, 883, 913, 921, 926, 946, 968, 979, 984, 1012, 1040, 1076, 1090, 1097, 1127, 1160, 1172, 1185, 1202, 1206, 1238, 1275, 1293, 1295, 1311, 1317, 1324, 1329, 1336, 1341, 1368, 1412, 1417, 1428, 1433, 1464, 1471, 1475, 1485, 1488, 1509, 1518, 1520, 1632, 1759, 1767, 2980, 3025, 3030, 3042, 3047, 3052, 3064, 3071, 3081, 3112, 3114, 3121, 3126, 3138, 3140, 3146, 3154, 3597, 3737
Zero-point energy: 8.329 eV
Entropy at 298.15 K (vibrations below 60 cm^-1 counted as 60): 619.7 J/(mol K)
Rotational constants (GHz): 0.413, 0.286, 0.257

## CP(C)[C@H]1C[C@@H](C=O)[C@H](C(F)(F)F)[C@]1(C)CC(N)=O, C12H19F3NO2P

Frequencies (harmonic, cm-1): 32, 48, 50, 63, 64, 82, 100, 125, 136, 175, 181, 189, 193, 209, 210, 244, 247, 274, 279, 290, 304, 307, 324, 333, 387, 390, 409, 483, 510, 544, 565, 575, 608, 636, 657, 691, 699, 723, 725, 761, 829, 849, 857, 871, 877, 898, 915, 920, 932, 966, 984, 999, 1021, 1044, 1067, 1093, 1108, 1114, 1129, 1166, 1191, 1209, 1231, 1245, 1267, 1290, 1293, 1303, 1316, 1319, 1330, 1333, 1336, 1361, 1410, 1416, 1419, 1426, 1466, 1473, 1479, 1480, 1483, 1508, 1515, 1527, 1630, 1764, 1779, 2929, 3028, 3034, 3035, 3036, 3038, 3056, 3078, 3079, 3081, 3110, 3114, 3116, 3125, 3126, 3138, 3148, 3610, 3749
Zero-point energy: 8.300 eV
Entropy at 298.15 K (vibrations below 60 cm^-1 counted as 60): 626.8 J/(mol K)
Rotational constants (GHz): 0.397, 0.296, 0.237

## CP(C)[C@H]1C[C@@H](C=O)[C@H](C(F)(F)F)[C@@]1(C)CC(N)=O, C12H19F3NO2P

Frequencies (harmonic, cm-1): 29, 48, 62, 81, 89, 107, 115, 137, 151, 169, 189, 195, 209, 226, 231, 254, 255, 268, 294, 308, 322, 337, 356, 372, 386, 448, 458, 484, 522, 543, 547, 563, 597, 631, 687, 702, 703, 718, 728, 775, 832, 846, 861, 875, 886, 895, 923, 928, 950, 969, 974, 990, 1027, 1054, 1076, 1103, 1121, 1134, 1150, 1176, 1185, 1198, 1205, 1245, 1267, 1283, 1298, 1313, 1318, 1321, 1326, 1335, 1349, 1365, 1407, 1416, 1418, 1424, 1465, 1469, 1477, 1482, 1484, 1513, 1515, 1516, 1636, 1747, 1778, 2960, 3002, 3026, 3029, 3041, 3051, 3058, 3067, 3080, 3104, 3113, 3114, 3125, 3130, 3137, 3141, 3144, 3556, 3695
Zero-point energy: 8.331 eV
Entropy at 298.15 K (vibrations below 60 cm^-1 counted as 60): 609.0 J/(mol K)
Rotational constants (GHz): 0.421, 0.304, 0.247

## CP(C)[C@H]1C[C@@H](C=O)[C@@H](C(F)(F)F)[C@]1(C)CC(N)=O, C12H19F3NO2P

Frequencies (harmonic, cm-1): 32, 50, 64, 70, 75, 77, 101, 124, 137, 178, 181, 201, 212, 225, 232, 234, 271, 283, 284, 299, 306, 326, 336, 348, 372, 415, 435, 498, 525, 536, 560, 594, 609, 638, 672, 686, 701, 727, 744, 767, 788, 830, 857, 872, 893, 898, 916, 922, 942, 968, 986, 989, 1043, 1074, 1080, 1082, 1098, 1108, 1143, 1171, 1194, 1212, 1246, 1257, 1266, 1275, 1305, 1317, 1323, 1325, 1334, 1342, 1350, 1380, 1412, 1423, 1428, 1437, 1466, 1472, 1479, 1482, 1490, 1503, 1516, 1521, 1631, 1751, 1772, 2976, 3005, 3029, 3036, 3037, 3051, 3066, 3076, 3086, 3112, 3116, 3119, 3125, 3125, 3130, 3130, 3138, 3586, 3726
Zero-point energy: 8.329 eV
Entropy at 298.15 K (vibrations below 60 cm^-1 counted as 60): 618.5 J/(mol K)
Rotational constants (GHz): 0.459, 0.303, 0.220

## CP(C)[C@H]1C[C@H](C=O)[C@](OC=O)(C(=O)Nc2ncsc2C(F)F)N1, C13H16F2N3O4PS

Frequencies (harmonic, cm-1): 13, 24, 27, 34, 42, 64, 71, 76, 91, 109, 127, 129, 140, 166, 174, 192, 195, 197, 219, 229, 252, 269, 271, 287, 299, 318, 347, 361, 399, 432, 465, 472, 508, 568, 579, 591, 637, 657, 687, 700, 706, 716, 723, 727, 730, 761, 782, 821, 826, 831, 846, 871, 874, 888, 902, 922, 958, 966, 971, 990, 1038, 1044, 1047, 1078, 1084, 1094, 1120, 1145, 1195, 1205, 1206, 1231, 1249, 1275, 1287, 1292, 1317, 1328, 1334, 1335, 1355, 1359, 1363, 1399, 1420, 1422, 1438, 1462, 1465, 1470, 1477, 1482, 1484, 1550, 1613, 1763, 1772, 1777, 2952, 3023, 3026, 3027, 3062, 3085, 3096, 3112, 3115, 3122, 3130, 3139, 3170, 3234, 3548, 3568
Zero-point energy: 8.035 eV
Entropy at 298.15 K (vibrations below 60 cm^-1 counted as 60): 702.8 J/(mol K)
Rotational constants (GHz): 0.394, 0.116, 0.106

## CP(C)[C@H]1C[C@@H](C=O)[C@](OC=O)(C(=O)Nc2ncsc2C(F)F)N1, C13H16F2N3O4PS

Frequencies (harmonic, cm-1): 19, 22, 29, 46, 60, 69, 78, 84, 93, 108, 131, 143, 151, 166, 175, 189, 194, 200, 204, 221, 236, 261, 273, 281, 312, 328, 345, 380, 412, 419, 458, 470, 508, 527, 568, 584, 635, 649, 662, 680, 689, 710, 727, 730, 752, 758, 797, 824, 827, 835, 849, 873, 877, 891, 900, 915, 942, 966, 994, 1014, 1042, 1050, 1068, 1084, 1094, 1112, 1119, 1128, 1189, 1204, 1209, 1227, 1265, 1281, 1290, 1295, 1312, 1318, 1332, 1334, 1367, 1370, 1374, 1400, 1410, 1422, 1440, 1456, 1465, 1471, 1477, 1483, 1500, 1557, 1602, 1762, 1774, 1778, 2983, 3012, 3022, 3025, 3040, 3062, 3099, 3110, 3113, 3121, 3130, 3132, 3165, 3234, 3546, 3577
Zero-point energy: 8.039 eV
Entropy at 298.15 K (vibrations below 60 cm^-1 counted as 60): 700.6 J/(mol K)
Rotational constants (GHz): 0.383, 0.118, 0.105